**Reaction thermochemistry, calculated (isolated molecules, 298.15 K, ±3 kJ/mol)**

reaction,heat of reaction (kJ/mol),ΔG (kJ/mol)
CC(=O)Nc1nc([N+](=O)[O-])co1 + O[N+](=O)[O-] = CC(=O)Nc1nc([N+](=O)[O-])c([N+](=O)[O-])o1 + O,-56.4,-51.3
CC(=O)Nc1nc([N+](=O)[O-])co1 + O = CC(=O)O + Nc1nc([N+](=O)[O-])co1,-10.7,-17.9